# Electron affinities of radicals, computed (gas phase, 298.15 K, ±1.8 kJ/mol)

radical,anion,electron affinity (kJ/mol)
FC1CN=N[N]1,FC1CN=N[N-]1,268